**Geometry (calculated, isolated molecules, Å, at the energy minimum)**

28
C11H14ClNO
H 2.6663 -0.4246 0.7068
C 1.7202 -0.0934 1.1162
C -0.4004 -0.7223 4.2122
O 1.0393 1.0770 -3.2700
H -1.6505 1.0540 2.5786
C 0.8314 0.6555 -2.1440
H -1.5970 0.6139 -3.7144
H 0.1138 -1.1783 -3.8462
C -0.2605 1.2413 0.9613
H 2.4915 1.2925 -1.0187
H 1.1483 2.4113 -1.0372
C 1.4075 1.3592 -0.9215
C -0.5679 -1.1351 -2.9971
H -0.8084 -2.1487 -2.6838
H -0.1960 0.0002 5.0031
C -0.7001 0.7290 2.1749
C 0.0644 -0.1997 2.8826
H -1.4730 -0.9091 4.2071
H 1.8879 -1.3262 2.8614
Cl -3.0253 -0.3578 -2.1197
C -1.8225 -0.4122 -3.4427
N 0.1066 -0.4660 -1.9112
C 1.2789 -0.6040 2.3330
H -0.1561 -0.6790 -0.9644
H -0.8733 1.9571 0.4277
C 0.9593 0.8387 0.4141
H 0.1078 -1.6495 4.4694
H -2.2921 -0.9237 -4.2776

Structure: Cc1ccc(CC(=O)NCCCl)cc1

9
C2H3N3O
H 1.9931 -1.1166 -0.6329
N -0.9153 0.2517 -0.5059
C -1.3396 0.7186 0.7104
H -2.3250 1.1183 0.8774
O 0.6534 0.0814 1.0532
C 0.2992 -0.1127 -0.2159
H 0.8788 -0.9851 -1.9149
N -0.4819 0.6543 1.6847
N 1.2373 -0.6099 -1.0561

Structure: Nc1ncno1